## Torsional energies of c1ccc(-c2ccccn2)cc1 (calculated, gas phase, the rest relaxed at each angle, atoms numbered as in the SMILES, hydrogens last, ±0.004 eV)

| C3-C4-C5-C6 angle (degrees) | torsional energy (eV) |
| --- | --- |
| -150 | 0.000 |
| -120 | 0.079 |
| -90 | 0.167 |
| -60 | 0.081 |
| -30 | 0.000 |
| 0 | 0.012 |
| 30 | 0.000 |
| 60 | 0.081 |
| 90 | 0.167 |
| 120 | 0.079 |
| 150 | 0.000 |
| 180 | 0.012 |